Proton affinities of CC(=O)CCC=C=O (calculated, isolated molecules, 298.15 K, ±0.5 kcal/mol)

ion formed: atom | proton affinity (kcal/mol)
CC(=[OH+])CCC=C=O: O | 194.0